## Electron affinities of radicals, calculated (isolated molecules, 298.15 K, from a machine-learned potential, ±0.6 kcal/mol)

| radical | anion | electron affinity (kcal/mol) |
| --- | --- | --- |
| C#Cc1cc(-c2ccccc2)nc([O])n1 | C#Cc1cc(-c2ccccc2)nc([O-])n1 | 81.0 |
| [C]#Cc1cc(C=C)nc(N(C)C)n1 | [C-]#Cc1cc(C=C)nc(N(C)C)n1 | 83.6 |
| [C]#Cc1cc(C(C)C)nc(CC)n1 | [C-]#Cc1cc(C(C)C)nc(CC)n1 | 84.6 |
| C#Cc1cc(CC)nc(C([O])=O)n1 | C#Cc1cc(CC)nc(C(=O)[O-])n1 | 84.7 |
| [C]#Cc1cc(-c2ccccc2)nc(O)n1 | [C-]#Cc1cc(-c2ccccc2)nc(O)n1 | 89.1 |
| [C]#Cc1cc(C=O)nc(C)n1 | [C-]#Cc1cc(C=O)nc(C)n1 | 90.2 |
| [C]#Cc1cc(Br)nc(C(C)C)n1 | [C-]#Cc1cc(Br)nc(C(C)C)n1 | 90.6 |
| [C]#Cc1cc(C(=O)OC)nc(SC)n1 | [C-]#Cc1cc(C(=O)OC)nc(SC)n1 | 90.8 |
| [C]#Cc1nc(C#C)cc(C#N)n1 | [C-]#Cc1nc(C#C)cc(C#N)n1 | 91.9 |
| [C]#Cc1cc(Br)nc(Br)n1 | [C-]#Cc1cc(Br)nc(Br)n1 | 96.9 |
| [C]#Cc1cc(CC)nc(C(=O)O)n1 | [C-]#Cc1cc(CC)nc(C(=O)O)n1 | 97.1 |
| [C]#Cc1cc(C#N)nc(C#C)n1 | [C-]#Cc1cc(C#N)nc(C#C)n1 | 98.4 |
| [C]#Cc1cc(C#N)nc(Br)n1 | [C-]#Cc1cc(C#N)nc(Br)n1 | 102.0 |
| [C]#Cc1cc(C#N)nc(C(F)(F)F)n1 | [C-]#Cc1cc(C#N)nc(C(F)(F)F)n1 | 103.6 |